Relaxed molecules, calculated positions (Å). Atoms in the order of the SMILES, hydrogens last

22
C6H13NO2
C -1.73 -0.54 2.57
C -1.34 -0.28 1.14
O -1.87 0.61 0.50
C -0.30 -1.21 0.54
C 0.12 -0.91 -0.89
C 1.28 0.08 -1.02
N 1.64 0.14 -2.44
C 0.97 1.45 -0.44
O -0.09 2.10 -1.12
H -2.17 -1.53 2.66
H -2.43 0.21 2.90
H -0.84 -0.53 3.20
H -0.73 -2.21 0.62
H 0.56 -1.22 1.22
H -0.74 -0.54 -1.45
H 0.43 -1.83 -1.37
H 2.13 -0.33 -0.48
H 0.93 0.68 -2.92
H 2.50 0.68 -2.54
H 0.75 1.38 0.64
H 1.85 2.09 -0.55
H -0.91 1.71 -0.78

Bonds of each atom but hydrogen, with their lengths:
C1: C2 1.50, H10 1.09, H11 1.08, H12 1.09
C2: C1 1.50, O3 1.22, C4 1.52
O3: C2 1.22
C4: C2 1.52, C5 1.52, H13 1.09, H14 1.10
C5: C4 1.52, C6 1.53, H15 1.09, H16 1.08
C6: C5 1.53, N7 1.47, C8 1.52, H17 1.09
N7: C6 1.47, H18 1.01, H19 1.02
C8: C6 1.52, O9 1.42, H20 1.10, H21 1.09
O9: C8 1.42, H22 0.97

Double bond: C2=O3

SMILES: CC(=O)CC[C@@H](N)CO

26
C10H12N2O2
N 0.18 2.62 0.09
C -1.09 2.10 -0.33
C -2.10 1.76 0.76
C -2.59 0.58 -0.11
C -1.28 0.63 -0.91
C -0.19 -0.31 -0.49
C 0.89 -0.51 -1.35
C 1.96 -1.32 -0.99
C 1.94 -1.92 0.26
N 3.06 -2.78 0.65
O 3.96 -2.95 -0.16
O 3.03 -3.28 1.77
C 0.89 -1.74 1.14
C -0.17 -0.93 0.76
H 0.79 2.82 -0.69
H 0.66 1.96 0.69
H -1.52 2.80 -1.05
H -2.81 2.53 1.05
H -1.59 1.41 1.66
H -2.84 -0.35 0.39
H -3.44 0.87 -0.73
H -1.38 0.59 -1.99
H 0.89 -0.04 -2.32
H 2.79 -1.49 -1.65
H 0.91 -2.23 2.10
H -0.99 -0.80 1.45

Bonds of each atom but hydrogen, with their lengths:
N1: C2 1.44, H15 1.01, H16 1.01
C2: N1 1.44, C3 1.52, C5 1.59, H17 1.09
C3: C2 1.52, C4 1.55, H18 1.09, H19 1.09
C4: C3 1.55, C5 1.54, H20 1.09, H21 1.09
C5: C2 1.59, C4 1.54, C6 1.50, H22 1.09
C6: C5 1.50, C7 1.39, C14 1.40
C7: C6 1.39, C8 1.39, H23 1.08
C8: C7 1.39, C9 1.39, H24 1.07
C9: C8 1.39, N10 1.46, C13 1.38
N10: C9 1.46, O11 1.22, O12 1.23
O11: N10 1.22
O12: N10 1.23
C13: C9 1.38, C14 1.39, H25 1.08
C14: C6 1.40, C13 1.39, H26 1.08

Double bond: N10=O11
Aromatic bonds: C6:C7, C6:C14, C7:C8, C8:C9, C9:C13, C13:C14

SMILES: N[C@@H]1CC[C@@H]1c1ccc([N+](=O)[O-])cc1